Computed electron affinities of radicals (isolated molecules, 298.15 K, machine-learned potential, ±0.02 eV)

| radical | anion | electron affinity (eV) |
| --- | --- | --- |
| [NH]C(=O)c1nc(C(F)(F)F)c[nH]1 | [NH-]C(=O)c1nc(C(F)(F)F)c[nH]1 | 3.552 |
| NC(=O)C1=NC(C(F)(F)F)=C[N]1 | NC(=O)c1nc(C(F)(F)F)c[n-]1 | 3.898 |